## Conformers (computed, isolated molecules, atoms numbered as in the SMILES, hydrogens last, ±0.4 kJ/mol)

### O[C@@H](C1COCOC1)[C@@H]1NCC[C@@H]2CCN[C@H]21

conformer	shape	energy above the lowest (kJ/mol)
1	H18-O1-C2-C3 -166°; O1-C2-C3-C4 -176°; O1-C2-C9-N10 57°; C2 on C3 equatorial; C2 on C9 equatorial; C14 on C13 equatorial; N16 on C17 equatorial; hydrogen bond O1-H···N10 2.17 Å	0.0
2	H18-O1-C2-C3 -176°; O1-C2-C3-C4 82°; O1-C2-C9-N10 178°; C2 on C3 equatorial; C2 on C9 equatorial; C14 on C13 equatorial; N16 on C17 equatorial; hydrogen bond O1-H···N16 1.93 Å	2.0
3	H18-O1-C2-C3 -167°; O1-C2-C3-C4 -90°; O1-C2-C9-N10 55°; C2 on C3 equatorial; C2 on C9 equatorial; C14 on C13 equatorial; N16 on C17 equatorial; hydrogen bond O1-H···N10 2.14 Å	6.4
4	H18-O1-C2-C3 57°; O1-C2-C3-C4 171°; O1-C2-C9-N10 -80°; C2 on C3 equatorial; C2 on C9 equatorial; C14 on C13 equatorial; N16 on C17 equatorial	13.2

### O[C@@H](C1COCOC1)[C@@H]1NCC[C@H]2CCN[C@@H]21

conformer	shape	energy above the lowest (kJ/mol)
1	H18-O1-C2-C3 -169°; O1-C2-C3-C4 -160°; O1-C2-C9-N10 -176°; hydrogen bond O1-H···N16 1.85 Å	0.0
2	H18-O1-C2-C3 -156°; O1-C2-C3-C4 70°; O1-C2-C9-N10 171°; hydrogen bond O1-H···N16 1.80 Å	6.4
3	H18-O1-C2-C3 -177°; O1-C2-C3-C4 167°; O1-C2-C9-N10 57°; hydrogen bond O1-H···N10 2.22 Å	10.0
4	H18-O1-C2-C3 33°; O1-C2-C3-C4 -64°; O1-C2-C9-N10 -167°; hydrogen bond O1-H···O5 2.06 Å	17.6
5	H18-O1-C2-C3 -176°; O1-C2-C3-C4 -170°; O1-C2-C9-N10 -174°; hydrogen bond O1-H···N16 1.96 Å; hydrogen bond N10-H···O5 2.04 Å	23.0

### O[C@@H](C1COCOC1)[C@H]1NCC[C@@H]2CCN[C@@H]21

conformer	shape	energy above the lowest (kJ/mol)
1	H18-O1-C2-C3 -165°; O1-C2-C3-C4 -59°; O1-C2-C9-N10 56°; hydrogen bond O1-H···N10 2.13 Å	0.0
2	H18-O1-C2-C3 -163°; O1-C2-C3-C4 -145°; O1-C2-C9-N10 56°; hydrogen bond O1-H···N10 2.10 Å	9.5
3	H18-O1-C2-C3 33°; O1-C2-C3-C4 -65°; O1-C2-C9-N10 -56°; hydrogen bond O1-H···O5 2.09 Å	14.2
4	H18-O1-C2-C3 -69°; O1-C2-C3-C4 -57°; O1-C2-C9-N10 -41°	14.9
5	H18-O1-C2-C3 49°; O1-C2-C3-C4 56°; O1-C2-C9-N10 -59°	20.1